Tautomers (calculated, isolated molecules, 298.15 K, ±0.5 kcal/mol):

tautomer A: tautomer B | ΔH (A to B) (kcal/mol) | ΔG (A to B) (kcal/mol)
O=Cc1cc(C(=O)O)[nH]n1: O=C(O)C1=CC(=CO)N=N1 | 24.4 | 24.8
O=Cc1cc(C(=O)O)[nH]n1: O=Cc1cc(C(=O)O)n[nH]1 | 1.3 | 1.5
O=Cc1cc(C(=O)O)[nH]n1: O=CC1C=C(C(=O)O)N=N1 | 36.1 | 35.7
O=Cc1cc(C(=O)O)[nH]n1: O=CC1=CC(C(=O)O)N=N1 | 36.0 | 35.6
CC(=O)Oc1ccncc1O: CC(=O)OC1C=CN=CC1=O | 24.6 | 24.1
CC(=O)Oc1ccncc1O: C=C(O)Oc1ccncc1O | 25.7 | 25.6
CC(=O)Oc1ccncc1O: C=C(O)OC1C=CN=CC1=O | 50.7 | 51.0
CC(=O)OC1C=CC2=CC=CC21: C=C(O)OC1C=CC2=CC=CC21 | 25.9 | 26.7